# Reaction enthalpies from bond strengths, calculated (isolated molecules, 298.15 K, bond dissociation enthalpies in kJ/mol, ±1.9 kJ/mol)

NC1CCC(Cl)C1 + S (hydrogen sulfide) → NC1(S)CCC(Cl)C1 + [H][H] (hydrogen); broken C-H in NC1CCC(Cl)C1 379, S-H in S (hydrogen sulfide) 380; formed C-S in NC1(S)CCC(Cl)C1 283, H-H in [H][H] (hydrogen) 435; ΔH 759 - 718 = 41 kJ/mol